Reaction energies (calculated, isolated molecules, 298.15 K, ±0.6 kcal/mol)

reaction,reaction enthalpy (kcal/mol)
NCC1CCCCC1N + chlorine (ClCl) = NC(Cl)C1CCCCC1N + hydrogen chloride (Cl),-36.4
NCC1CCCCC1N + chlorine (ClCl) = NCC1CC(Cl)CCC1N + hydrogen chloride (Cl),-31.9
NCC1CCCCC1N + methane (C) = CC1CCCCC1N + methylamine (CN),4.6